Bond lengths and angles (computed, gas phase, atoms numbered as in the SMILES, hydrogens last)

**C#C[C@H](CC[C@@H]1Cc2scnc2[C@H]1C(=O)OC)c1ccccc1**

bond: length (Å)
C1#C2: 1.206
C2-C3: 1.464
C3-C4: 1.542
C4-C5: 1.525
C5-C6: 1.527
C6-C7: 1.561
C7-C8: 1.491
C8:S9: 1.708
S9:C10: 1.736
C10:N11: 1.302
N11:C12: 1.368
C12-C13: 1.493
C13-C14: 1.509
C14=O15: 1.208
C14-O16: 1.337
O16-C17: 1.433
C3-C18: 1.515
C18:C19: 1.394
C19:C20: 1.390
C20:C21: 1.391
C21:C22: 1.391
C22:C23: 1.391
C13-C6: 1.570
C23:C18: 1.392
C12:C8: 1.356

angle: value (degrees)
C1-C2-C3: 178.2
C2-C3-C4: 110.8
C2-C3-C18: 113.0
C4-C3-C18: 109.8
C3-C4-C5: 114.4
C4-C5-C6: 114.9
C5-C6-C7: 110.8
C5-C6-C13: 111.4
C7-C6-C13: 107.2
C6-C7-C8: 102.4
C7-C8-S9: 137.1
C7-C8-C12: 113.4
S9-C8-C12: 109.4
C8-S9-C10: 88.7

**C#C[C@](CCc1cccnc1)(C(C)=O)[C@H]1C[C@@]1(C#N)OC**

bond: length (Å)
C1#C2: 1.206
C2-C3: 1.462
C3-C4: 1.550
C4-C5: 1.529
C5-C6: 1.504
C6:C7: 1.393
C7:C8: 1.387
C8:C9: 1.391
C9:N10: 1.334
N10:C11: 1.335
C3-C12: 1.557
C12-C13: 1.497
C12=O14: 1.210
C3-C15: 1.532
C15-C16: 1.500
C16-C17: 1.514
C17-C18: 1.453
C18#N19: 1.157
C17-O20: 1.383
O20-C21: 1.422
C11:C6: 1.394
C17-C15: 1.502

angle: value (degrees)
C1-C2-C3: 176.4
C2-C3-C4: 109.9
C2-C3-C12: 113.4
C2-C3-C15: 112.8
C4-C3-C12: 109.6
C4-C3-C15: 105.8
C12-C3-C15: 105.0
C3-C4-C5: 116.0
C4-C5-C6: 114.8
C5-C6-C7: 122.4
C5-C6-C11: 120.5
C7-C6-C11: 117.1
C6-C7-C8: 119.2
C7-C8-C9: 118.7

**C#C[C@](CCc1cccnc1)(C(C)=O)[C@@H]1C[C@@]1(C#N)OC**

bond: length (Å)
C1#C2: 1.206
C2-C3: 1.466
C3-C4: 1.552
C4-C5: 1.529
C5-C6: 1.504
C6:C7: 1.393
C7:C8: 1.387
C8:C9: 1.391
C9:N10: 1.335
N10:C11: 1.335
C3-C12: 1.556
C12-C13: 1.498
C12=O14: 1.211
C3-C15: 1.533
C15-C16: 1.502
C16-C17: 1.500
C17-C18: 1.450
C18#N19: 1.157
C17-O20: 1.387
O20-C21: 1.423
C11:C6: 1.394
C17-C15: 1.512

angle: value (degrees)
C1-C2-C3: 178.0
C2-C3-C4: 110.9
C2-C3-C12: 112.2
C2-C3-C15: 107.3
C4-C3-C12: 108.7
C4-C3-C15: 105.9
C12-C3-C15: 111.5
C3-C4-C5: 116.2
C4-C5-C6: 115.2
C5-C6-C7: 122.5
C5-C6-C11: 120.3
C7-C6-C11: 117.1
C6-C7-C8: 119.1
C7-C8-C9: 118.7

**C#C[C@H](CCc1cccnc1)[C@]1(OC)CCCC[C@H](NC(C)=O)C1**

bond: length (Å)
C1#C2: 1.207
C2-C3: 1.464
C3-C4: 1.534
C4-C5: 1.528
C5-C6: 1.501
C6:C7: 1.392
C7:C8: 1.387
C8:C9: 1.390
C9:N10: 1.334
N10:C11: 1.335
C3-C12: 1.557
C12-O13: 1.424
O13-C14: 1.419
C12-C15: 1.525
C15-C16: 1.525
C16-C17: 1.527
C17-C18: 1.527
C18-C19: 1.531
C19-N20: 1.459
N20-C21: 1.354
C21-C22: 1.510
C21=O23: 1.221
C19-C24: 1.533
C11:C6: 1.394
C24-C12: 1.541

angle: value (degrees)
C1-C2-C3: 178.3
C2-C3-C4: 110.4
C2-C3-C12: 111.6
C4-C3-C12: 113.4
C3-C4-C5: 111.8
C4-C5-C6: 111.8
C5-C6-C7: 121.7
C5-C6-C11: 121.1
C7-C6-C11: 117.1
C6-C7-C8: 119.3
C7-C8-C9: 118.6
C8-C9-N10: 123.4
C9-N10-C11: 117.0
N10-C11-C6: 124.6

**C#C[C@H](CCc1cccnc1)[C@]1(OC)CCCC[C@@H](NC(C)=O)C1**

bond: length (Å)
C1#C2: 1.207
C2-C3: 1.468
C3-C4: 1.536
C4-C5: 1.529
C5-C6: 1.501
C6:C7: 1.392
C7:C8: 1.387
C8:C9: 1.390
C9:N10: 1.335
N10:C11: 1.334
C3-C12: 1.566
C12-O13: 1.434
O13-C14: 1.418
C12-C15: 1.536
C15-C16: 1.529
C16-C17: 1.530
C17-C18: 1.526
C18-C19: 1.532
C19-N20: 1.453
N20-C21: 1.352
C21-C22: 1.510
C21=O23: 1.222
C19-C24: 1.529
C11:C6: 1.394
C24-C12: 1.535

angle: value (degrees)
C1-C2-C3: 177.3
C2-C3-C4: 109.7
C2-C3-C12: 114.4
C4-C3-C12: 113.1
C3-C4-C5: 112.6
C4-C5-C6: 111.3
C5-C6-C7: 121.8
C5-C6-C11: 121.1
C7-C6-C11: 117.1
C6-C7-C8: 119.3
C7-C8-C9: 118.6
C8-C9-N10: 123.4
C9-N10-C11: 117.0
N10-C11-C6: 124.6

**C#C[C@H](CCc1cccnc1)[C@@]1(OC)CCCC[C@H](NC(C)=O)C1**

bond: length (Å)
C1#C2: 1.206
C2-C3: 1.464
C3-C4: 1.534
C4-C5: 1.533
C5-C6: 1.503
C6:C7: 1.392
C7:C8: 1.389
C8:C9: 1.389
C9:N10: 1.336
N10:C11: 1.333
C3-C12: 1.556
C12-O13: 1.432
O13-C14: 1.416
C12-C15: 1.534
C15-C16: 1.525
C16-C17: 1.528
C17-C18: 1.526
C18-C19: 1.534
C19-N20: 1.454
N20-C21: 1.355
C21-C22: 1.511
C21=O23: 1.221
C19-C24: 1.531
C11:C6: 1.396
C24-C12: 1.533

angle: value (degrees)
C1-C2-C3: 178.0
C2-C3-C4: 110.2
C2-C3-C12: 111.6
C4-C3-C12: 113.8
C3-C4-C5: 112.4
C4-C5-C6: 112.1
C5-C6-C7: 122.4
C5-C6-C11: 120.5
C7-C6-C11: 117.0
C6-C7-C8: 119.3
C7-C8-C9: 118.7
C8-C9-N10: 123.3
C9-N10-C11: 117.0
N10-C11-C6: 124.7